One bond to hydrogen stretched or pressed, computed positions (Å) and forces (eV/Å, ±0.009). Atoms in the order of the SMILES, hydrogens last

molecule	bond	relaxed length (Å)	length (Å)	force on H, away from its neighbour (eV/Å)	energy above the relaxed shape (eV)
CCN(COC)C(=O)O	C6–H18	1.092	1.419	-4.342	0.967

## CCN(COC)C(=O)O

atom x y z Fx Fy Fz
C1 1.451 1.427 0.340 0.005 -0.005 -0.003
C2 1.386 0.353 -0.734 -0.030 -0.012 -0.009
N3 0.290 -0.594 -0.541 -0.008 0.079 -0.040
C4 -0.968 -0.332 -1.197 0.130 -0.090 -0.035
O5 -1.641 0.791 -0.692 -0.359 -0.229 0.476
C6 -2.163 0.572 0.606 -1.968 -2.714 -0.367
C7 0.360 -1.611 0.352 -0.059 -0.114 0.054
O8 -0.536 -2.378 0.634 0.065 0.025 -0.023
O9 1.590 -1.701 0.918 0.003 -0.002 0.010
H10 1.612 0.979 1.318 0.001 -0.002 -0.004
H11 2.276 2.108 0.136 0.002 0.001 0.002
H12 0.526 2.000 0.360 -0.003 0.012 0.003
H13 2.319 -0.202 -0.775 0.017 -0.004 0.001
H14 1.226 0.808 -1.711 0.006 -0.002 0.012
H15 -0.772 -0.106 -2.243 0.002 0.024 -0.004
H16 -1.577 -1.231 -1.104 -0.043 0.040 0.022
H17 -2.727 1.461 0.871 -0.204 -0.186 -0.043
H18 -3.015 -0.563 0.624 2.613 3.468 0.002
H19 -1.366 0.420 1.337 -0.169 -0.315 -0.038
H20 1.530 -2.462 1.506 -0.004 0.022 -0.015